# Effects of one substituent (computed, gas phase, 298.15 K, from a machine-learned potential, ±0.02 eV)

## Bond dissociation enthalpy

substituent: molecule | product | bond dissociation enthalpy (eV)
vinyl: C=Cc1cccc(C2CC2)c1 | C=Cc1cc[c]c(C2CC2)c1 + [H] | 4.875
amino: Nc1cccc(C2CC2)c1 | Nc1cc[c]c(C2CC2)c1 + [H] | 4.903
methyl: Cc1cccc(C2CC2)c1 | Cc1cc[c]c(C2CC2)c1 + [H] | 4.872
bromo: Brc1cccc(C2CC2)c1 | Brc1cc[c]c(C2CC2)c1 + [H] | 4.891
acetamido: CC(=O)Nc1cccc(C2CC2)c1 | CC(=O)Nc1cc[c]c(C2CC2)c1 + [H] | 4.910
cyclopropyl: c1cc(C2CC2)cc(C2CC2)c1 | [c]1ccc(C2CC2)cc1C1CC1 + [H] | 4.878
methylsulfonyl: CS(=O)(=O)c1cccc(C2CC2)c1 | CS(=O)(=O)c1cc[c]c(C2CC2)c1 + [H] | 4.881
dimethylamino: CN(C)c1cccc(C2CC2)c1 | CN(C)c1cc[c]c(C2CC2)c1 + [H] | 4.906

acetoxy: CSc1cccc(S(=O)(=O)NCOC(C)=O)c1 | CSc1cccc([S](=O)=O)c1 + CC(=O)OC[NH] | 3.426
chloro: CSc1cccc(S(=O)(=O)NCCl)c1 | CSc1cccc([S](=O)=O)c1 + [NH]CCl | 3.220
nitro: CSc1cccc(S(=O)(=O)NC[N+](=O)[O-])c1 | CSc1cccc([S](=O)=O)c1 + [NH]C[N+](=O)[O-] | 3.222
cyano: CSc1cccc(S(=O)(=O)NCC#N)c1 | CSc1cccc([S](=O)=O)c1 + N#CC[NH] | 3.206
isopropyl: CSc1cccc(S(=O)(=O)NCC(C)C)c1 | CSc1cccc([S](=O)=O)c1 + CC(C)C[NH] | 3.229
methoxy: COCNS(=O)(=O)c1cccc(SC)c1 | COC[NH] + CSc1cccc([S](=O)=O)c1 | 3.222
ethynyl: C#CCNS(=O)(=O)c1cccc(SC)c1 | C#CC[NH] + CSc1cccc([S](=O)=O)c1 | 3.236
aminomethyl: CSc1cccc(S(=O)(=O)NCCN)c1 | CSc1cccc([S](=O)=O)c1 + [NH]CCN | 3.239

## Deprotonation enthalpy

substituent: molecule | product | deprotonation enthalpy (eV)
acetyl: CC(=O)CNC(=O)NCN(C)C | CC(=O)[CH-]NC(=O)NCN(C)C | 15.203
carboxy: CN(C)CNC(=O)NCC(=O)O | CN(C)CNC(=O)N[CH-]C(=O)O | 15.385
formyl: CN(C)CNC(=O)NCC=O | CN(C)CNC(=O)N[CH-]C=O | 15.044
methoxycarbonyl: COC(=O)CNC(=O)NCN(C)C | COC(=O)[CH-]NC(=O)NCN(C)C | 15.533
nitro: CN(C)CNC(=O)NC[N+](=O)[O-] | CN(C)CNC(=O)N[CH-][N+](=O)[O-] | 14.926
methylsulfonyl: CN(C)CNC(=O)NCS(C)(=O)=O | CN(C)CNC(=O)N[CH-]S(C)(=O)=O | 15.485
cyano: CN(C)CNC(=O)NCC#N | CN(C)CNC(=O)N[CH-]C#N | 15.485
carbamoyl: CN(C)CNC(=O)NCC(N)=O | CN(C)CNC(=O)N[CH-]C(N)=O | 15.736